Computed vibrations (gas phase, harmonic):

C=C(/C=C\CC#N)c1ccc(C#N)cc1, C13H10N2:

Vibrational wavenumbers, cm⁻¹: 28, 40, 56, 74, 100, 143, 182, 218, 232, 286, 352, 369, 370, 410, 430, 483, 498, 547, 561, 571, 637, 659, 701, 744, 762, 795, 818, 857, 866, 918, 938, 948, 965, 982, 994, 1001, 1038, 1060, 1118, 1133, 1200, 1224, 1227, 1276, 1293, 1318, 1331, 1339, 1431, 1436, 1458, 1470, 1546, 1601, 1658, 1662, 1695, 2281, 2295, 3062, 3114, 3151, 3152, 3182, 3190, 3196, 3210, 3212, 3245
Zero-point energy: 5.228 eV
Entropy at 298.15 K (vibrations below 60 cm^-1 counted as 60): 489.6 J/(mol K)
Rotational constants (GHz): 2.284, 0.231, 0.218

C=C(/C=C/CC(=O)O)C(=O)OC, C8H10O4:

Vibrational wavenumbers, cm⁻¹: 28, 33, 48, 59, 94, 142, 166, 187, 229, 264, 285, 364, 390, 448, 491, 519, 540, 632, 658, 675, 711, 822, 842, 864, 898, 945, 965, 994, 1011, 1031, 1113, 1157, 1184, 1186, 1216, 1227, 1293, 1317, 1329, 1385, 1424, 1440, 1459, 1482, 1496, 1509, 1662, 1714, 1774, 1818, 3038, 3066, 3105, 3148, 3163, 3170, 3179, 3180, 3265, 3770
Zero-point energy: 4.687 eV
Entropy at 298.15 K (vibrations below 60 cm^-1 counted as 60): 478.9 J/(mol K)
Rotational constants (GHz): 3.193, 0.309, 0.287